Calculated proton affinities (gas phase, 298.15 K, ±0.03 eV)

CC(=O)NCNS(=O)(=O)c1cccc(N)c1:

ion formed	atom	proton affinity (eV)
CC(=[OH+])NCNS(=O)(=O)c1cccc(N)c1	O	9.519
CC(=O)NCNS(=O)(=O)c1cccc([NH3+])c1	N	9.380

CC(=O)NCNS(=O)(=O)c1cccc(O)c1:

ion formed	atom	proton affinity (eV)
CC(=[OH+])NCNS(=O)(=O)c1cccc(O)c1	O	9.465